Calculated conformers (gas phase, atoms numbered as in the SMILES, hydrogens last, ±0.1 kcal/mol)

COC(=O)N(O)[C@](O)(Oc1ncsn1)[P@](C)C[N+](=O)[O-]:

conformer	shape	energy above the lowest (kcal/mol)
1	C1-O2-C3-O4 -2°; O2-C3-N5-O6 3°; C3-N5-O6-H24 89°; C3-N5-C7-O8 52°; N5-C7-O8-H25 -48°; hydrogen bond O6-H···N11 1.83 Å; hydrogen bond O8-H···O4 1.86 Å	0.00
2	C1-O2-C3-O4 2°; O2-C3-N5-O6 -3°; C3-N5-O6-H24 -83°; C3-N5-C7-O8 -179°; N5-C7-O8-H25 -16°; hydrogen bond O6-H···N14 1.81 Å; hydrogen bond O8-H···O6 1.88 Å	3.69
3	C1-O2-C3-O4 2°; O2-C3-N5-O6 -13°; C3-N5-O6-H24 -83°; C3-N5-C7-O8 163°; N5-C7-O8-H25 169°; hydrogen bond O6-H···N11 1.96 Å; hydrogen bond O8-H···O19 1.79 Å	4.54
4	C1-O2-C3-O4 -3°; O2-C3-N5-O6 16°; C3-N5-O6-H24 77°; C3-N5-C7-O8 37°; N5-C7-O8-H25 -31°; hydrogen bond O8-H···O4 1.72 Å	8.58
5	C1-O2-C3-O4 5°; O2-C3-N5-O6 170°; C3-N5-O6-H24 103°; C3-N5-C7-O8 161°; N5-C7-O8-H25 -66°; hydrogen bond O8-H···N11 1.98 Å	9.75

C#Cc1coc(C(C)=O)n1:

conformer	shape	energy above the lowest (kcal/mol)
1	O5-C6-C7-C8 -180°	0.00
2	O5-C6-C7-C8 0°	2.78

C[C@H]1CCOC1:

conformer	shape	energy above the lowest (kcal/mol)
1	differs in other angles	0.00
2	differs in other angles	0.27